## Calculated conformers (gas phase, atoms numbered as in the SMILES, hydrogens last, ±0.4 kJ/mol)

### C#CC[C@@H](Nc1ccc(C(F)(F)F)cc1)C(=O)O

conformer: shape | ΔE (kJ/mol)
1: C2-C3-C4-N5 -62°; C3-C4-N5-C6 -60°; C4-N5-C6-C7 158°; C8-C9-C10-F11 138°; C3-C4-C16-O17 -113° | 0.00
2: C2-C3-C4-N5 -57°; C3-C4-N5-C6 -175°; C4-N5-C6-C7 19°; C8-C9-C10-F11 -20°; C3-C4-C16-O17 74° | 1.66
3: C2-C3-C4-N5 58°; C3-C4-N5-C6 -156°; C4-N5-C6-C7 156°; C8-C9-C10-F11 -11°; C3-C4-C16-O17 77° | 2.33
4: C2-C3-C4-N5 178°; C3-C4-N5-C6 -177°; C4-N5-C6-C7 -161°; C8-C9-C10-F11 160°; C3-C4-C16-O17 -71° | 5.31
5: C2-C3-C4-N5 -59°; C3-C4-N5-C6 -64°; C4-N5-C6-C7 159°; C8-C9-C10-F11 54°; C3-C4-C16-O17 65° | 6.22

### C#CCN[C@@H](C(=O)O)S(C)(=O)=O

1: C2-C3-N4-C5 66°; C3-N4-C5-C6 82°; N4-C5-C6-O7 -11°; C5-C6-O8-H18 -13°; N4-C5-S9-C10 61°; hydrogen bond O8-H···O11 1.85 Å | 0.00
2: C2-C3-N4-C5 -63°; C3-N4-C5-C6 147°; N4-C5-C6-O7 171°; C5-C6-O8-H18 1°; N4-C5-S9-C10 -176°; hydrogen bond O8-H···N4 1.92 Å | 0.12
3: C2-C3-N4-C5 59°; C3-N4-C5-C6 87°; N4-C5-C6-O7 -164°; C5-C6-O8-H18 2°; N4-C5-S9-C10 164°; hydrogen bond N4-H···O11 2.27 Å; hydrogen bond O8-H···N4 1.99 Å | 4.35
4: C2-C3-N4-C5 65°; C3-N4-C5-C6 71°; N4-C5-C6-O7 20°; C5-C6-O8-H18 -178°; N4-C5-S9-C10 64° | 7.33
5: C2-C3-N4-C5 167°; C3-N4-C5-C6 -77°; N4-C5-C6-O7 164°; C5-C6-O8-H18 2°; N4-C5-S9-C10 166°; hydrogen bond O8-H···N4 1.98 Å | 10.22

### C#CCN[C@@H](C(=O)O)c1ccc(F)cc1

1: C2-C3-N4-C5 -59°; C3-N4-C5-C6 161°; N4-C5-C6-O7 -10°; C5-C6-O8-H21 178°; N4-C5-C9-C10 135° | 0.00
2: C2-C3-N4-C5 63°; C3-N4-C5-C6 87°; N4-C5-C6-O7 -161°; C5-C6-O8-H21 -4°; N4-C5-C9-C10 -74°; hydrogen bond O8-H···N4 1.92 Å | 4.59
3: C2-C3-N4-C5 -64°; C3-N4-C5-C6 -171°; N4-C5-C6-O7 34°; C5-C6-O8-H21 -176°; N4-C5-C9-C10 112° | 5.06
4: C2-C3-N4-C5 65°; C3-N4-C5-C6 61°; N4-C5-C6-O7 27°; C5-C6-O8-H21 -177°; N4-C5-C9-C10 103° | 6.80
5: C2-C3-N4-C5 -58°; C3-N4-C5-C6 170°; N4-C5-C6-O7 140°; C5-C6-O8-H21 -178°; N4-C5-C9-C10 131° | 6.92